Proton affinities (computed, isolated molecules, 298.15 K, ±0.02 eV):

Cc1ccc(C=C(O)Cc2ccc(Cl)cc2)cc1:

ion formed	atom	proton affinity (eV)
Cc1ccc(C=C([OH2+])Cc2ccc(Cl)cc2)cc1	O	8.332

N#CC=C(O)CB(O)O:

ion formed	atom	proton affinity (eV)
[NH+]#CC=C(O)CB(O)O	N	8.863
N#CC=C(O)CB(O)[OH2+]	O	8.123
N#CC=C([OH2+])CB(O)O	O	7.905

N#CCC=C(O)CC(F)F:

ion formed	atom	proton affinity (eV)
[NH+]#CCC=C(O)CC(F)F	N	8.524
N#CCC=C([OH2+])CC(F)F	O	7.985

N#CCC=C(O)CCC#N:

ion formed	atom	proton affinity (eV)
N#CCC=C(O)CCC#[NH+]	N	8.577
N#CCCC(O)=CCC#[NH+]	N	8.350
N#CCC=C([OH2+])CCC#N	O	8.051